**Bond dissociation enthalpies, calculated (isolated molecules, 298.15 K, from a machine-learned potential, ±2 kJ/mol)**

**N#CC1CCCC(CO)C1**

{"bond": "C-C", "radicals_formed": "N#CC1C[CH]CCC1 + [CH2]O", "bond_dissociation_enthalpy_kj_per_mol": 360.6}
{"bond": "C-H", "radicals_formed": "N#C[C]1CCCC(CO)C1 + [H]", "bond_dissociation_enthalpy_kj_per_mol": 379.3}
{"bond": "C-O", "radicals_formed": "[CH2]C1CCCC(C#N)C1 + [OH]", "bond_dissociation_enthalpy_kj_per_mol": 396.2}
{"bond": "C-H", "radicals_formed": "N#CC1CCCC([CH]O)C1 + [H]", "bond_dissociation_enthalpy_kj_per_mol": 398.9}
{"bond": "C-H", "radicals_formed": "N#CC1CCC[C](CO)C1 + [H]", "bond_dissociation_enthalpy_kj_per_mol": 406.3}
{"bond": "C-H", "radicals_formed": "N#CC1C[CH]CC(CO)C1 + [H]", "bond_dissociation_enthalpy_kj_per_mol": 415.7}
{"bond": "C-H", "radicals_formed": "N#CC1CC[CH]C(CO)C1 + [H]", "bond_dissociation_enthalpy_kj_per_mol": 417.1}
{"bond": "C-H", "radicals_formed": "N#CC1[CH]CCC(CO)C1 + [H]", "bond_dissociation_enthalpy_kj_per_mol": 420.9}
{"bond": "C-H", "radicals_formed": "N#CC1[CH]C(CO)CCC1 + [H]", "bond_dissociation_enthalpy_kj_per_mol": 421.0}
{"bond": "O-H", "radicals_formed": "N#CC1CCCC(C[O])C1 + [H]", "bond_dissociation_enthalpy_kj_per_mol": 437.8}
{"bond": "C-C", "radicals_formed": "[C]#N + OCC1C[CH]CCC1", "bond_dissociation_enthalpy_kj_per_mol": 505.4}

**O=C(O)c1ncc(O)cn1**

{"bond": "O-H", "radicals_formed": "[O]c1cnc(C(=O)O)nc1 + [H]", "bond_dissociation_enthalpy_kj_per_mol": 383.1}
{"bond": "C-C", "radicals_formed": "O=[C]O + Oc1cn[c]nc1", "bond_dissociation_enthalpy_kj_per_mol": 419.8}
{"bond": "C-H", "radicals_formed": "O=C(O)c1n[c]c(O)cn1 + [H]", "bond_dissociation_enthalpy_kj_per_mol": 443.3}
{"bond": "O-H", "radicals_formed": "[O]C(=O)c1ncc(O)cn1 + [H]", "bond_dissociation_enthalpy_kj_per_mol": 459.7}
{"bond": "C-O", "radicals_formed": "O=[C]c1ncc(O)cn1 + [OH]", "bond_dissociation_enthalpy_kj_per_mol": 463.6}
{"bond": "C-O", "radicals_formed": "O=C(O)c1nc[c]cn1 + [OH]", "bond_dissociation_enthalpy_kj_per_mol": 471.6}

**CC(=O)NCCc1cccc(C2CC2)c1**

{"bond": "C-C", "radicals_formed": "[CH2]NC(C)=O + [CH2]c1cccc(C2CC2)c1", "bond_dissociation_enthalpy_kj_per_mol": 305.5}
{"bond": "C-C", "radicals_formed": "[CH3] + O=[C]NCCc1cccc(C2CC2)c1", "bond_dissociation_enthalpy_kj_per_mol": 370.8}
{"bond": "C-H", "radicals_formed": "CC(=O)NC[CH]c1cccc(C2CC2)c1 + [H]", "bond_dissociation_enthalpy_kj_per_mol": 384.7}
{"bond": "C-H", "radicals_formed": "CC(=O)N[CH]Cc1cccc(C2CC2)c1 + [H]", "bond_dissociation_enthalpy_kj_per_mol": 396.8}
{"bond": "C-N", "radicals_formed": "CC([NH])=O + [CH2]Cc1cccc(C2CC2)c1", "bond_dissociation_enthalpy_kj_per_mol": 409.5}
{"bond": "C-H", "radicals_formed": "CC(=O)NCCc1cccc([C]2CC2)c1 + [H]", "bond_dissociation_enthalpy_kj_per_mol": 409.8}
{"bond": "C-N", "radicals_formed": "C[C]=O + [NH]CCc1cccc(C2CC2)c1", "bond_dissociation_enthalpy_kj_per_mol": 409.9}
{"bond": "C-H", "radicals_formed": "[CH2]C(=O)NCCc1cccc(C2CC2)c1 + [H]", "bond_dissociation_enthalpy_kj_per_mol": 411.3}
{"bond": "C-C", "radicals_formed": "[CH2]CNC(C)=O + [c]1cccc(C2CC2)c1", "bond_dissociation_enthalpy_kj_per_mol": 439.4}
{"bond": "C-H", "radicals_formed": "CC(=O)NCCc1cccc(C2[CH]C2)c1 + [H]", "bond_dissociation_enthalpy_kj_per_mol": 454.5}
{"bond": "N-H", "radicals_formed": "CC(=O)[N]CCc1cccc(C2CC2)c1 + [H]", "bond_dissociation_enthalpy_kj_per_mol": 454.6}
{"bond": "C-H", "radicals_formed": "CC(=O)NCCc1[c]c(C2CC2)ccc1 + [H]", "bond_dissociation_enthalpy_kj_per_mol": 468.7}
{"bond": "C-H", "radicals_formed": "CC(=O)NCCc1c[c]cc(C2CC2)c1 + [H]", "bond_dissociation_enthalpy_kj_per_mol": 470.2}
{"bond": "C-H", "radicals_formed": "CC(=O)NCCc1[c]ccc(C2CC2)c1 + [H]", "bond_dissociation_enthalpy_kj_per_mol": 472.2}
{"bond": "C-C", "radicals_formed": "CC(=O)NCCc1c[c]ccc1 + [CH]1CC1", "bond_dissociation_enthalpy_kj_per_mol": 472.5}
{"bond": "C-H", "radicals_formed": "CC(=O)NCCc1cc[c]c(C2CC2)c1 + [H]", "bond_dissociation_enthalpy_kj_per_mol": 472.9}

**COCS(=O)(=O)NCNC(C)=O**

{"bond": "C-S", "radicals_formed": "[CH2]OC + CC(=O)NCN[S](=O)=O", "bond_dissociation_enthalpy_kj_per_mol": 292.0}
{"bond": "N-S", "radicals_formed": "COC[S](=O)=O + CC(=O)NC[NH]", "bond_dissociation_enthalpy_kj_per_mol": 319.2}
{"bond": "C-O", "radicals_formed": "[CH3] + CC(=O)NCNS(=O)(=O)C[O]", "bond_dissociation_enthalpy_kj_per_mol": 356.1}
{"bond": "C-O", "radicals_formed": "C[O] + [CH2]S(=O)(=O)NCNC(C)=O", "bond_dissociation_enthalpy_kj_per_mol": 359.5}
{"bond": "C-N", "radicals_formed": "COCS([NH])(=O)=O + [CH2]NC(C)=O", "bond_dissociation_enthalpy_kj_per_mol": 370.0}
{"bond": "C-C", "radicals_formed": "COCS(=O)(=O)NCN[C]=O + [CH3]", "bond_dissociation_enthalpy_kj_per_mol": 377.4}
{"bond": "C-N", "radicals_formed": "[CH2]NS(=O)(=O)COC + CC([NH])=O", "bond_dissociation_enthalpy_kj_per_mol": 398.9}
{"bond": "C-H", "radicals_formed": "COCS(=O)(=O)N[CH]NC(C)=O + [H]", "bond_dissociation_enthalpy_kj_per_mol": 400.4}
{"bond": "C-H", "radicals_formed": "CO[CH]S(=O)(=O)NCNC(C)=O + [H]", "bond_dissociation_enthalpy_kj_per_mol": 405.5}
{"bond": "C-H", "radicals_formed": "[CH2]OCS(=O)(=O)NCNC(C)=O + [H]", "bond_dissociation_enthalpy_kj_per_mol": 409.6}
{"bond": "C-H", "radicals_formed": "[CH2]C(=O)NCNS(=O)(=O)COC + [H]", "bond_dissociation_enthalpy_kj_per_mol": 411.6}
{"bond": "C-N", "radicals_formed": "COCS(=O)(=O)NC[NH] + C[C]=O", "bond_dissociation_enthalpy_kj_per_mol": 416.8}
{"bond": "N-H", "radicals_formed": "COCS(=O)(=O)[N]CNC(C)=O + [H]", "bond_dissociation_enthalpy_kj_per_mol": 446.9}
{"bond": "N-H", "radicals_formed": "COCS(=O)(=O)NC[N]C(C)=O + [H]", "bond_dissociation_enthalpy_kj_per_mol": 457.5}

**C#CCCN(C)C(=O)CS**

{"bond": "C-S", "radicals_formed": "C#CCCN(C)C([CH2])=O + [SH]", "bond_dissociation_enthalpy_kj_per_mol": 295.5}
{"bond": "C-C", "radicals_formed": "C#C[CH2] + [CH2]N(C)C(=O)CS", "bond_dissociation_enthalpy_kj_per_mol": 300.5}
{"bond": "C-C", "radicals_formed": "C#CCCN(C)[C]=O + [CH2]S", "bond_dissociation_enthalpy_kj_per_mol": 330.8}
{"bond": "C-H", "radicals_formed": "C#CCCN(C)C(=O)[CH]S + [H]", "bond_dissociation_enthalpy_kj_per_mol": 352.9}
{"bond": "S-H", "radicals_formed": "C#CCCN(C)C(=O)C[S] + [H]", "bond_dissociation_enthalpy_kj_per_mol": 367.9}
{"bond": "C-H", "radicals_formed": "C#C[CH]CN(C)C(=O)CS + [H]", "bond_dissociation_enthalpy_kj_per_mol": 376.5}
{"bond": "C-N", "radicals_formed": "C#CCC[N]C(=O)CS + [CH3]", "bond_dissociation_enthalpy_kj_per_mol": 377.2}
{"bond": "C-N", "radicals_formed": "C#CCC[N]C + O=[C]CS", "bond_dissociation_enthalpy_kj_per_mol": 380.5}
{"bond": "C-N", "radicals_formed": "C#CC[CH2] + C[N]C(=O)CS", "bond_dissociation_enthalpy_kj_per_mol": 381.1}
{"bond": "C-H", "radicals_formed": "C#CCCN([CH2])C(=O)CS + [H]", "bond_dissociation_enthalpy_kj_per_mol": 389.0}
{"bond": "C-H", "radicals_formed": "C#CC[CH]N(C)C(=O)CS + [H]", "bond_dissociation_enthalpy_kj_per_mol": 399.1}
{"bond": "C-C", "radicals_formed": "[C]#C + [CH2]CN(C)C(=O)CS", "bond_dissociation_enthalpy_kj_per_mol": 527.2}
{"bond": "C-H", "radicals_formed": "[C]#CCCN(C)C(=O)CS + [H]", "bond_dissociation_enthalpy_kj_per_mol": 556.8}

**C=CCC=CN**

{"bond": "C-H", "radicals_formed": "C=C[CH]C=CN + [H]", "bond_dissociation_enthalpy_kj_per_mol": 311.6}
{"bond": "C-C", "radicals_formed": "[CH]=C + [CH2]C=CN", "bond_dissociation_enthalpy_kj_per_mol": 348.1}
{"bond": "N-H", "radicals_formed": "C=CCC=C[NH] + [H]", "bond_dissociation_enthalpy_kj_per_mol": 364.2}
{"bond": "C-C", "radicals_formed": "[CH2]C=C + [CH]=CN", "bond_dissociation_enthalpy_kj_per_mol": 366.4}
{"bond": "C-N", "radicals_formed": "[CH]=CCC=C + [NH2]", "bond_dissociation_enthalpy_kj_per_mol": 428.6}
{"bond": "C-H", "radicals_formed": "C=[C]CC=CN + [H]", "bond_dissociation_enthalpy_kj_per_mol": 449.2}
{"bond": "C-H", "radicals_formed": "C=CCC=[C]N + [H]", "bond_dissociation_enthalpy_kj_per_mol": 449.6}
{"bond": "C-H", "radicals_formed": "C=CC[C]=CN + [H]", "bond_dissociation_enthalpy_kj_per_mol": 465.2}
{"bond": "C-H", "radicals_formed": "[CH]=CCC=CN + [H]", "bond_dissociation_enthalpy_kj_per_mol": 467.0}